Conformers, computed (gas phase, atoms numbered as in the SMILES, hydrogens last, from a machine-learned potential, ±0.4 kJ/mol):

CC(=O)OCNC(=O)c1cccc(CN)c1

conformer,shape,ΔE (kJ/mol)
1,C1-C2-O4-C5 -180°; C2-O4-C5-N6 -68°; O4-C5-N6-C7 -87°; C5-N6-C7-O8 -6°; N6-C7-C9-C10 20°,0.00
2,C1-C2-O4-C5 180°; C2-O4-C5-N6 -67°; O4-C5-N6-C7 -92°; C5-N6-C7-O8 -10°; N6-C7-C9-C10 -24°,0.13
3,C1-C2-O4-C5 180°; C2-O4-C5-N6 68°; O4-C5-N6-C7 88°; C5-N6-C7-O8 7°; N6-C7-C9-C10 -16°,0.27
4,C1-C2-O4-C5 -179°; C2-O4-C5-N6 -68°; O4-C5-N6-C7 -90°; C5-N6-C7-O8 -6°; N6-C7-C9-C10 11°,0.49
5,C1-C2-O4-C5 180°; C2-O4-C5-N6 68°; O4-C5-N6-C7 86°; C5-N6-C7-O8 8°; N6-C7-C9-C10 161°,1.00

CC(=O)OCNC(=O)c1cccc(F)c1

conformer,shape,ΔE (kJ/mol)
1,C1-C2-O4-C5 180°; C2-O4-C5-N6 -67°; O4-C5-N6-C7 -86°; C5-N6-C7-O8 -7°; N6-C7-C9-C10 20°,0.00
2,C1-C2-O4-C5 -180°; C2-O4-C5-N6 -67°; O4-C5-N6-C7 -93°; C5-N6-C7-O8 -9°; N6-C7-C9-C10 -23°,0.13
3,C1-C2-O4-C5 -178°; C2-O4-C5-N6 180°; O4-C5-N6-C7 -83°; C5-N6-C7-O8 -7°; N6-C7-C9-C10 19°,12.49

CC(=O)OCNC(=O)c1cccc(S(C)(=O)=O)c1

conformer,shape,ΔE (kJ/mol)
1,C1-C2-O4-C5 179°; C2-O4-C5-N6 68°; O4-C5-N6-C7 96°; C5-N6-C7-O8 5°; N6-C7-C9-C10 -159°,0.00
2,C1-C2-O4-C5 180°; C2-O4-C5-N6 -67°; O4-C5-N6-C7 -97°; C5-N6-C7-O8 -9°; N6-C7-C9-C10 159°,0.24
3,C1-C2-O4-C5 179°; C2-O4-C5-N6 67°; O4-C5-N6-C7 87°; C5-N6-C7-O8 7°; N6-C7-C9-C10 -22°,0.91
4,C1-C2-O4-C5 177°; C2-O4-C5-N6 67°; O4-C5-N6-C7 90°; C5-N6-C7-O8 6°; N6-C7-C9-C10 -8°,2.75
5,C1-C2-O4-C5 179°; C2-O4-C5-N6 -178°; O4-C5-N6-C7 89°; C5-N6-C7-O8 7°; N6-C7-C9-C10 -154°,11.18

CC(=O)Oc1cccc(C(=O)NCC2CC2)c1

conformer,shape,ΔE (kJ/mol)
1,C1-C2-O4-C5 179°; C2-O4-C5-C6 -131°; C8-C9-C10-O11 -25°; C9-C10-N12-C13 -176°; C10-N12-C13-C14 -170°,0.00
2,C1-C2-O4-C5 -179°; C2-O4-C5-C6 -84°; C8-C9-C10-O11 -157°; C9-C10-N12-C13 175°; C10-N12-C13-C14 174°,2.69
3,C1-C2-O4-C5 -180°; C2-O4-C5-C6 -72°; C8-C9-C10-O11 -23°; C9-C10-N12-C13 -175°; C10-N12-C13-C14 -173°,3.18
4,C1-C2-O4-C5 -179°; C2-O4-C5-C6 -60°; C8-C9-C10-O11 -21°; C9-C10-N12-C13 -174°; C10-N12-C13-C14 83°,3.32
5,C1-C2-O4-C5 -180°; C2-O4-C5-C6 -123°; C8-C9-C10-O11 20°; C9-C10-N12-C13 174°; C10-N12-C13-C14 -83°,3.93

CC(=O)Oc1cccc(C(=O)NCCN)c1

conformer,shape,ΔE (kJ/mol)
1,C1-C2-O4-C5 179°; C2-O4-C5-C6 -128°; C8-C9-C10-O11 -21°; C9-C10-N12-C13 -176°; C10-N12-C13-C14 -165°,0.00
2,C1-C2-O4-C5 179°; C2-O4-C5-C6 130°; C8-C9-C10-O11 26°; C9-C10-N12-C13 173°; C10-N12-C13-C14 -104°,1.50
3,C1-C2-O4-C5 -178°; C2-O4-C5-C6 62°; C8-C9-C10-O11 -16°; C9-C10-N12-C13 -179°; C10-N12-C13-C14 141°,2.59
4,C1-C2-O4-C5 -179°; C2-O4-C5-C6 -131°; C8-C9-C10-O11 -26°; C9-C10-N12-C13 -177°; C10-N12-C13-C14 -100°,4.39
5,C1-C2-O4-C5 179°; C2-O4-C5-C6 -58°; C8-C9-C10-O11 156°; C9-C10-N12-C13 180°; C10-N12-C13-C14 96°,7.36

CC(=O)Oc1cccc(C(=O)NCF)c1

conformer,shape,ΔE (kJ/mol)
1,C1-C2-O4-C5 179°; C2-O4-C5-C6 -132°; C8-C9-C10-O11 -27°; C9-C10-N12-C13 174°; C10-N12-C13-F14 -95°,0.00
2,C1-C2-O4-C5 -180°; C2-O4-C5-C6 61°; C8-C9-C10-O11 -156°; C9-C10-N12-C13 -173°; C10-N12-C13-F14 94°,3.21
3,C1-C2-O4-C5 -176°; C2-O4-C5-C6 -117°; C8-C9-C10-O11 -36°; C9-C10-N12-C13 -6°; C10-N12-C13-F14 95°,7.74
4,C1-C2-O4-C5 -178°; C2-O4-C5-C6 -112°; C8-C9-C10-O11 -136°; C9-C10-N12-C13 11°; C10-N12-C13-F14 -98°,10.53